Computed conformers (isolated molecules, atoms numbered as in the SMILES, hydrogens last, ±0.4 kJ/mol):

**CN(c1nnc([N+](=O)[O-])o1)C(F)F**

conformer  shape                                                   energy above the lowest (kJ/mol)
1          C1-N2-C3-N4 167°; N5-C6-N7-O8 -180°; C1-N2-C11-F12 61°  0.00
2          C1-N2-C3-N4 7°; N5-C6-N7-O8 -177°; C1-N2-C11-F12 -61°   0.74
3          C1-N2-C3-N4 9°; N5-C6-N7-O8 -179°; C1-N2-C11-F12 -151°  11.38
4          C1-N2-C3-N4 -162°; N5-C6-N7-O8 -1°; C1-N2-C11-F12 86°   20.66

**CN(c1nnc2c(c1B(O)O)SCC2)C(F)(F)F**

conformer  shape                                                                                             energy above the lowest (kJ/mol)
1          C1-N2-C3-N4 37°; C7-C8-B9-O10 -162°; C8-B9-O10-H22 -7°; C8-B9-O11-H23 -178°; C1-N2-C15-F16 -178°  0.00
2          C1-N2-C3-N4 -40°; C7-C8-B9-O10 168°; C8-B9-O10-H22 5°; C8-B9-O11-H23 178°; C1-N2-C15-F16 58°      0.49
3          C1-N2-C3-N4 32°; C7-C8-B9-O10 -152°; C8-B9-O10-H22 -10°; C8-B9-O11-H23 4°; C1-N2-C15-F16 -58°     11.04
4          C1-N2-C3-N4 30°; C7-C8-B9-O10 30°; C8-B9-O10-H22 6°; C8-B9-O11-H23 -11°; C1-N2-C15-F16 -178°      15.17

**CN(c1nnc[nH]1)[C@@H](N)/N=C/c1ncsn1**

conformer  shape                                                                                                                          energy above the lowest (kJ/mol)
1          C1-N2-C3-N4 3°; C1-N2-C8-N9 77°; N2-C8-N9-H23 61°; N2-C8-N10-C11 126°; N10-C11-C12-N13 2°; hydrogen bond N7-H···N10 2.13 Å     0.00
2          C1-N2-C3-N4 6°; C1-N2-C8-N9 74°; N2-C8-N9-H23 65°; N2-C8-N10-C11 123°; N10-C11-C12-N13 3°; hydrogen bond N7-H···N10 2.12 Å     0.82
3          C1-N2-C3-N4 3°; C1-N2-C8-N9 77°; N2-C8-N9-H23 61°; N2-C8-N10-C11 126°; N10-C11-C12-N13 -177°; hydrogen bond N7-H···N10 2.14 Å  3.13

**CN(c1nnc[nH]1)[C@@H](N)/N=C\c1ncsn1**

conformer  shape                                                                                                                              energy above the lowest (kJ/mol)
1          C1-N2-C3-N4 -15°; C1-N2-C8-N9 160°; N2-C8-N9-H23 -167°; N2-C8-N10-C11 150°; N10-C11-C12-N13 19°; hydrogen bond N7-H···N9 2.15 Å    0.00
2          C1-N2-C3-N4 10°; C1-N2-C8-N9 -162°; N2-C8-N9-H23 -173°; N2-C8-N10-C11 153°; N10-C11-C12-N13 -158°; hydrogen bond N7-H···N9 2.09 Å  1.31
3          C1-N2-C3-N4 10°; C1-N2-C8-N9 -163°; N2-C8-N9-H23 -173°; N2-C8-N10-C11 153°; N10-C11-C12-N13 24°; hydrogen bond N7-H···N9 2.09 Å    1.42
4          C1-N2-C3-N4 1°; C1-N2-C8-N9 78°; N2-C8-N9-H23 -63°; N2-C8-N10-C11 150°; N10-C11-C12-N13 172°; hydrogen bond N7-H···N10 2.16 Å      4.61
5          C1-N2-C3-N4 6°; C1-N2-C8-N9 63°; N2-C8-N9-H23 70°; N2-C8-N10-C11 155°; N10-C11-C12-N13 -160°                                       8.78